Conformers, calculated (isolated molecules, atoms numbered as in the SMILES, hydrogens last, ±0.1 kcal/mol)

**CN(C)c1cccc(CCO)c1**

{"conformer": "1", "shape": "C1-N2-C4-C5 -19°; C7-C8-C9-C10 -86°; C8-C9-C10-O11 -62°; C9-C10-O11-H26 58°", "energy_above_the_lowest_kcal_per_mol": 0.00}
{"conformer": "2", "shape": "C1-N2-C4-C5 -19°; C7-C8-C9-C10 -93°; C8-C9-C10-O11 62°; C9-C10-O11-H26 -55°", "energy_above_the_lowest_kcal_per_mol": 0.15}
{"conformer": "3", "shape": "C1-N2-C4-C5 17°; C7-C8-C9-C10 88°; C8-C9-C10-O11 179°; C9-C10-O11-H26 178°", "energy_above_the_lowest_kcal_per_mol": 1.60}
{"conformer": "4", "shape": "C1-N2-C4-C5 -19°; C7-C8-C9-C10 -93°; C8-C9-C10-O11 -178°; C9-C10-O11-H26 -64°", "energy_above_the_lowest_kcal_per_mol": 1.61}
{"conformer": "5", "shape": "C1-N2-C4-C5 163°; C7-C8-C9-C10 -89°; C8-C9-C10-O11 -180°; C9-C10-O11-H26 -179°", "energy_above_the_lowest_kcal_per_mol": 1.63}

**NC[C@H](CC(F)(F)F)c1ccc(Cl)cc1**

{"conformer": "1", "shape": "H16-N1-C2-C3 169°; N1-C2-C3-C4 -61°; C2-C3-C4-C5 166°; C3-C4-C5-F6 -55°; C2-C3-C9-C10 -115°", "energy_above_the_lowest_kcal_per_mol": 0.00}
{"conformer": "2", "shape": "H16-N1-C2-C3 177°; N1-C2-C3-C4 -175°; C2-C3-C4-C5 169°; C3-C4-C5-F6 67°; C2-C3-C9-C10 -116°", "energy_above_the_lowest_kcal_per_mol": 0.15}
{"conformer": "3", "shape": "H16-N1-C2-C3 60°; N1-C2-C3-C4 -178°; C2-C3-C4-C5 168°; C3-C4-C5-F6 -173°; C2-C3-C9-C10 -119°", "energy_above_the_lowest_kcal_per_mol": 0.22}
{"conformer": "4", "shape": "H16-N1-C2-C3 -92°; N1-C2-C3-C4 49°; C2-C3-C4-C5 63°; C3-C4-C5-F6 51°; C2-C3-C9-C10 -112°", "energy_above_the_lowest_kcal_per_mol": 0.37}
{"conformer": "5", "shape": "H16-N1-C2-C3 88°; N1-C2-C3-C4 -60°; C2-C3-C4-C5 172°; C3-C4-C5-F6 -172°; C2-C3-C9-C10 -116°", "energy_above_the_lowest_kcal_per_mol": 1.20}